# Geometry, computed (isolated molecules, Å, at the energy minimum)

22
C7H12OS2
C 0.287 -1.732 1.383
H -1.646 0.046 3.300
H 1.190 -1.571 1.988
H 0.135 0.056 3.190
C -0.496 -0.233 -2.372
H 1.633 1.167 -1.321
S -0.921 1.165 1.346
O -0.856 -1.408 2.147
H -0.234 1.858 -2.767
H -1.398 1.501 -1.493
C -0.431 1.213 -1.907
H 1.362 -1.216 -0.371
C 0.419 -0.916 0.101
H -1.273 -0.371 -3.123
H 0.721 2.478 -0.590
H 0.455 -0.539 -2.814
C 0.510 0.585 0.392
S -0.926 -1.358 -1.026
H 0.206 -2.791 1.149
H 1.394 0.737 1.021
C 0.669 1.426 -0.872
C -0.798 -0.097 2.637

Structure: C1CS[C@@H]2COCS[C@@H]2C1

24
C8H14S2
S -2.402 1.461 1.034
H 2.018 0.910 -1.105
H 0.569 -1.274 -2.674
H -0.788 2.310 2.513
H 2.758 -0.550 -1.742
H 1.015 0.315 -3.292
H -1.094 0.607 2.850
C 1.831 -0.140 -1.335
H -0.039 -1.147 1.421
C 0.173 -0.440 0.608
H 0.478 1.694 0.467
C 0.312 0.943 1.240
H -1.089 -1.571 -0.704
H 1.352 -1.967 -0.329
H 1.186 0.940 1.897
S -0.811 0.499 -1.828
C 1.463 -0.909 -0.069
H -3.166 -0.266 -0.373
C -0.915 1.332 2.052
C 0.742 -0.233 -2.392
H -2.515 -0.928 1.130
C -2.340 -0.201 0.333
C -1.020 -0.536 -0.351
H 2.282 -0.848 0.651

Structure: C1CS[C@@H]2CSCC[C@@H]2C1

51
C18H31NS
H -0.358 -0.444 3.468
C -1.860 2.569 0.836
C -1.091 -2.657 -3.455
C -2.064 -1.892 -2.576
H 0.938 -3.350 -3.487
H -0.163 3.090 2.908
C 0.880 0.221 1.381
C -2.008 0.923 3.598
H 1.299 2.760 1.994
H -0.041 -1.237 -0.641
H 3.524 0.400 -0.811
H 0.016 2.972 -0.133
C -2.582 0.540 2.235
H -2.616 -0.550 2.156
C -0.195 1.135 1.986
H -1.490 -3.657 -3.644
C 2.739 -1.573 -0.613
C 0.963 -1.426 -2.538
H 1.990 -2.120 -0.034
C -1.570 1.113 1.236
H -2.217 -2.417 -1.630
H 1.145 1.112 -1.865
H 0.454 -0.781 1.274
C 2.890 -0.141 -0.101
H 2.756 -2.598 -2.503
C 0.290 -2.773 -2.824
H 0.956 -0.851 -3.469
H -2.168 1.987 3.787
C 0.142 -0.621 -1.524
H 0.221 -3.340 -1.887
H 3.059 -0.886 -2.602
H -2.477 3.047 1.603
H -3.592 0.913 2.064
H -0.547 4.333 0.848
C 2.431 -1.633 -2.110
H 3.426 -0.141 0.851
H 1.670 0.122 2.132
H -2.450 0.371 4.428
C -0.521 0.637 3.410
H -3.036 -1.785 -3.056
H 1.870 1.693 0.213
H -1.007 -2.150 -4.419
H 0.118 1.105 4.160
C 0.216 2.623 1.994
H -2.400 2.629 -0.108
N 0.701 0.640 -1.087
S -1.500 -0.213 -2.220
C -0.492 3.245 0.793
H -1.516 0.505 0.337
C 1.584 0.645 0.087
H 3.684 -2.092 -0.443

Structure: C1CS[C@@H]2N[C@@H](C[C@]34CCC[C@H]3CCC4)CCC[C@H]2C1

27
C9H15NOS
H 0.775 -0.583 2.043
C 1.873 0.067 -1.718
H 1.842 -0.865 0.233
H -2.738 -0.001 -0.292
C 1.804 1.519 -1.265
H 2.257 1.642 -0.282
H -0.623 -0.595 -1.505
C -0.001 0.158 1.853
C 1.327 -0.956 -0.725
C -2.003 -1.942 0.370
H 0.452 2.220 2.159
O -0.675 -2.138 -0.126
S 0.158 2.269 -1.183
H -0.693 0.178 2.698
N 0.514 1.490 1.463
C -0.749 0.075 0.507
C -0.462 1.584 0.368
C -0.173 -0.868 -0.539
H 2.926 -0.166 -1.901
H -2.087 -2.480 1.314
H -2.725 -2.359 -0.334
H 2.341 2.154 -1.969
C -2.183 -0.426 0.546
H 1.535 -1.958 -1.104
H -2.701 -0.165 1.468
H -1.348 2.184 0.593
H 1.355 -0.041 -2.673

Structure: C1CS[C@@H]2NC[C@@]23CCO[C@@H]3C1